Calculated interaction energies of CC(=O)CCN and dimethyl ether (COC), C···O (gas phase, molecules kept rigid in the shapes that they have in contact, zero with the same shapes far apart, machine-learned potential, ±0.4 kJ/mol)

| distance (Å) | interaction energy (kJ/mol) |
| --- | --- |
| 2.69 | -12.6 |
| 2.89 | -21.7 |
| 3.09 | -23.9 |
| 3.29 | -22.6 |
| 3.49 | -20.0 |
| 3.79 | -15.5 |
| 4.09 | -11.6 |
| 4.59 | -7.0 |
| 5.09 | -4.2 |
| 6.09 | -1.7 |
| 7.09 | -0.8 |
| 9.09 | -0.3 |